Isomers (computed, isolated molecules, 298.15 K):

**C6H8O3 (±0.19 kcal/mol)**

isomer: relative enthalpy (kcal/mol)
- COC(=O)/C=C\[C@@H]1CO1: 1.0
- COC(=O)/C=C/[C@@H]1CO1: 0.0

**C16H21NO4S (±0.3 kcal/mol)**

- CS(=O)(=O)c1ncccc1[C@@H](CO)C(=O)[C@H]1CCC[C@@H]2C[C@@H]21: 1.0
- CS(=O)(=O)c1ncccc1[C@@H](CO)C(=O)[C@@H]1CCC[C@@H]2C[C@@H]21: 0.0

**C14H26ClNO2S3 (±0.3 kcal/mol)**

- CS[C@@H]1CC[C@@H](C)[C@@H](CO[C@]2(NCS)CSC[C@H]2Cl)OC1: 1.9
- CS[C@@H]1CC[C@@H](C)[C@@H](CO[C@@]2(NCS)CSC[C@@H]2Cl)OC1: 1.2
- CS[C@@H]1CC[C@@H](C)[C@@H](CO[C@@]2(NCS)CSC[C@H]2Cl)OC1: 0.5
- CS[C@@H]1CC[C@@H](C)[C@H](CO[C@]2(NCS)CSC[C@@H]2Cl)OC1: 0.0

**C12H16O3 (±0.7 kcal/mol)**

- COC[C@@H](O)C(=O)CCc1ccccc1: 3.1
- CC[C@@H](O)C(=O)Cc1ccc(OC)cc1: 0.0